Computed conformers (isolated molecules, atoms numbered as in the SMILES, hydrogens last, ±0.4 kJ/mol):

**C#C[C@H]1CC[C@H]2[C@H](CCO1)C[C@@](O)(N(C)C)C[C@H]2OC**

conformer: shape, energy above the lowest (kJ/mol)
1: C11-C12-O13-H35 168°; C11-C12-N14-C15 75°; C17-C18-O19-C20 -69°, 0.0
2: C11-C12-O13-H35 72°; C11-C12-N14-C15 175°; C17-C18-O19-C20 -80°, 2.5
3: C11-C12-O13-H35 44°; C11-C12-N14-C15 -61°; C17-C18-O19-C20 -69°, 2.9
4: C11-C12-O13-H35 69°; C11-C12-N14-C15 177°; C17-C18-O19-C20 -78°, 6.0
5: C11-C12-O13-H35 58°; C11-C12-N14-C15 -168°; C17-C18-O19-C20 -68°, 6.2

**C#C[C@H]1CC[C@H]2[C@@H](CCO1)C[C@](O)(N(C)C)C[C@H]2OC**

1: C11-C12-O13-H35 163°; C11-C12-N14-C15 -176°; C17-C18-O19-C20 -170°; C5 on C6 axial; C8 on C7 equatorial; O13 on C12 equatorial; N14 on C12 axial; O19 on C18 equatorial, 0.0
2: C11-C12-O13-H35 84°; C11-C12-N14-C15 59°; C17-C18-O19-C20 -84°; C5 on C6 equatorial; C8 on C7 axial; O13 on C12 axial; N14 on C12 equatorial; O19 on C18 axial; hydrogen bond O13-H···O19 1.94 Å, 4.1
3: C11-C12-O13-H35 86°; C11-C12-N14-C15 179°; C17-C18-O19-C20 -83°; C5 on C6 equatorial; C8 on C7 axial; O13 on C12 axial; N14 on C12 equatorial; O19 on C18 axial; hydrogen bond O13-H···O19 1.90 Å, 12.2
4: C11-C12-O13-H35 84°; C11-C12-N14-C15 -54°; C17-C18-O19-C20 -80°; C5 on C6 equatorial; C8 on C7 axial; O13 on C12 axial; N14 on C12 equatorial; O19 on C18 axial; hydrogen bond O13-H···O19 1.88 Å, 12.9
5: C11-C12-O13-H35 -74°; C11-C12-N14-C15 -175°; C17-C18-O19-C20 -169°, 16.9

**C[C@H](CCBr)C(C)(C)C**

1: C1-C2-C3-C4 59°; C2-C3-C4-Br5 61°; C1-C2-C6-C7 -59°, 0.0
2: C1-C2-C3-C4 60°; C2-C3-C4-Br5 174°; C1-C2-C6-C7 -59°, 1.9
3: C1-C2-C3-C4 132°; C2-C3-C4-Br5 -66°; C1-C2-C6-C7 179°, 5.2
4: C1-C2-C3-C4 132°; C2-C3-C4-Br5 -180°; C1-C2-C6-C7 56°, 5.5
5: C1-C2-C3-C4 -66°; C2-C3-C4-Br5 172°; C1-C2-C6-C7 -73°, 8.4

**O=C(Nc1cccnc1)[C@H]1NC[C@H]2CC[C@@H]2CCS1**

1: O1-C2-N3-C4 2°; C2-N3-C4-C5 1°; O1-C2-C10-N11 33°; hydrogen bond N11-H···O1 2.11 Å, 0.0
2: O1-C2-N3-C4 -8°; C2-N3-C4-C5 15°; O1-C2-C10-N11 -32°, 4.0
3: O1-C2-N3-C4 1°; C2-N3-C4-C5 -177°; O1-C2-C10-N11 33°; hydrogen bond N11-H···O1 2.11 Å, 4.9
4: O1-C2-N3-C4 2°; C2-N3-C4-C5 -177°; O1-C2-C10-N11 33°; hydrogen bond N11-H···O1 2.11 Å, 5.1
5: O1-C2-N3-C4 0°; C2-N3-C4-C5 3°; O1-C2-C10-N11 -155°; hydrogen bond N3-H···N11 2.12 Å, 11.2

**CSCNC(=O)OCS(C)(=O)=O**

1: C1-S2-C3-N4 -66°; S2-C3-N4-C5 102°; C3-N4-C5-O6 11°; N4-C5-O7-C8 174°; C5-O7-C8-S9 -75°, 0.0
2: C1-S2-C3-N4 -66°; S2-C3-N4-C5 102°; C3-N4-C5-O6 10°; N4-C5-O7-C8 -177°; C5-O7-C8-S9 98°, 5.2
3: C1-S2-C3-N4 65°; S2-C3-N4-C5 -102°; C3-N4-C5-O6 168°; N4-C5-O7-C8 -178°; C5-O7-C8-S9 -93°, 7.2
4: C1-S2-C3-N4 -177°; S2-C3-N4-C5 88°; C3-N4-C5-O6 13°; N4-C5-O7-C8 178°; C5-O7-C8-S9 -96°, 14.0

**O=C(CO)c1ccc([N+](=O)[O-])cc1**

1: O1-C2-C3-O4 0°; C2-C3-O4-H16 0°; O1-C2-C5-C6 -180°; C7-C8-N9-O10 -179°; hydrogen bond O4-H···O1 2.00 Å, 0.0
2: O1-C2-C3-O4 -124°; C2-C3-O4-H16 72°; O1-C2-C5-C6 0°; C7-C8-N9-O10 179°, 16.2
3: O1-C2-C3-O4 -123°; C2-C3-O4-H16 -66°; O1-C2-C5-C6 23°; C7-C8-N9-O10 0°, 24.1